**Geometry, computed (gas phase, Å, at the energy minimum)**

20
C7H9F3O
F -2.99 0.56 -0.35
C 1.58 1.40 2.17
H 1.59 -1.09 -0.24
C 2.03 0.47 1.11
C -1.78 0.74 -1.02
H -0.28 -1.98 -2.55
H -1.17 1.39 -0.39
H 3.06 0.55 0.78
F 2.35 1.25 3.29
C -0.79 -1.04 -2.42
C -0.84 -1.38 0.03
H -1.98 1.22 -1.97
F 1.74 2.69 1.77
C 1.24 -0.44 0.55
H 0.54 1.26 2.46
H -1.02 -0.47 -3.31
H -1.76 -1.59 0.57
H -0.34 -2.32 -0.21
C -1.12 -0.59 -1.21
O -0.04 -0.63 0.95
SMILES: C=C(CF)CO/C=C\C(F)F